**Conformers (computed, gas phase, atoms numbered as in the SMILES, hydrogens last, from a machine-learned potential, ±0.4 kJ/mol)**

C=CCCO/C=C\NC(C)=O:

conformer: shape, ΔE (kJ/mol)
1: C1-C2-C3-C4 117°; C2-C3-C4-O5 -61°; C3-C4-O5-C6 -73°; C4-O5-C6-C7 136°; C6-C7-N8-C9 -178°, 0.0
2: C1-C2-C3-C4 120°; C2-C3-C4-O5 -64°; C3-C4-O5-C6 180°; C4-O5-C6-C7 -152°; C6-C7-N8-C9 -180°, 3.3
3: C1-C2-C3-C4 -116°; C2-C3-C4-O5 -177°; C3-C4-O5-C6 -180°; C4-O5-C6-C7 -177°; C6-C7-N8-C9 -180°, 4.3
4: C1-C2-C3-C4 116°; C2-C3-C4-O5 178°; C3-C4-O5-C6 -177°; C4-O5-C6-C7 -156°; C6-C7-N8-C9 177°, 4.5
5: C1-C2-C3-C4 115°; C2-C3-C4-O5 176°; C3-C4-O5-C6 179°; C4-O5-C6-C7 -172°; C6-C7-N8-C9 178°, 4.7

C=CCCO/C=C/c1ccc(C)cc1:

1: C1-C2-C3-C4 121°; C2-C3-C4-O5 64°; C3-C4-O5-C6 179°; C4-O5-C6-C7 1°; C6-C7-C8-C9 24°, 0.0
2: C1-C2-C3-C4 117°; C2-C3-C4-O5 177°; C3-C4-O5-C6 178°; C4-O5-C6-C7 2°; C6-C7-C8-C9 20°, 0.1
3: C1-C2-C3-C4 121°; C2-C3-C4-O5 -64°; C3-C4-O5-C6 178°; C4-O5-C6-C7 2°; C6-C7-C8-C9 -152°, 1.9
4: C1-C2-C3-C4 -3°; C2-C3-C4-O5 70°; C3-C4-O5-C6 -179°; C4-O5-C6-C7 1°; C6-C7-C8-C9 24°, 3.1
5: C1-C2-C3-C4 113°; C2-C3-C4-O5 176°; C3-C4-O5-C6 81°; C4-O5-C6-C7 0°; C6-C7-C8-C9 -22°, 4.4